**Computed vibrations (isolated molecules, harmonic)**

C=C(C)CSCc1ccncc1, C10H13NS:

Frequencies (harmonic, cm-1): 24, 33, 59, 99, 123, 172, 191, 240, 307, 338, 386, 386, 417, 485, 509, 573, 674, 677, 724, 760, 782, 822, 833, 837, 862, 887, 921, 939, 982, 996, 1004, 1008, 1034, 1069, 1091, 1104, 1170, 1195, 1229, 1242, 1257, 1268, 1290, 1324, 1367, 1413, 1443, 1445, 1464, 1468, 1487, 1505, 1530, 1610, 1646, 1700, 3032, 3048, 3055, 3098, 3106, 3109, 3132, 3140, 3169, 3174, 3191, 3197, 3230
Zero-point energy: 545 kJ/mol
Entropy at 298.15 K (vibrations below 60 cm^-1 counted as 60): 460.3 J/(mol K)
Rotational constants (GHz): 1.550, 0.504, 0.425

CC#CC/C(O)=C\C#N, C7H7NO:

Frequencies (harmonic, cm-1): 21, 28, 79, 127, 163, 192, 281, 351, 365, 435, 472, 501, 538, 541, 609, 794, 804, 850, 946, 1045, 1056, 1061, 1170, 1225, 1251, 1303, 1338, 1417, 1427, 1466, 1491, 1492, 1719, 2270, 2316, 3047, 3054, 3106, 3131, 3132, 3223, 3706
Zero-point energy: 320 kJ/mol
Entropy at 298.15 K (vibrations below 60 cm^-1 counted as 60): 414.8 J/(mol K)
Rotational constants (GHz): 4.116, 0.724, 0.631

CCN(C)[C@](C[C@H](O)CC(O)O)(N(C)C)[C@](C)(Cl)c1ncncn1, C15H28ClN5O3:

Frequencies (harmonic, cm-1): 25, 38, 48, 58, 80, 84, 101, 102, 125, 135, 143, 157, 158, 182, 199, 203, 208, 222, 248, 251, 255, 262, 270, 309, 317, 325, 333, 337, 345, 354, 357, 382, 394, 402, 418, 429, 469, 485, 515, 537, 558, 572, 603, 633, 691, 696, 703, 726, 774, 802, 829, 831, 840, 853, 869, 898, 902, 910, 955, 977, 1009, 1011, 1026, 1035, 1041, 1046, 1079, 1081, 1084, 1092, 1116, 1120, 1127, 1129, 1140, 1148, 1149, 1154, 1159, 1165, 1186, 1218, 1235, 1263, 1278, 1282, 1283, 1306, 1313, 1325, 1346, 1354, 1364, 1381, 1398, 1403, 1414, 1422, 1424, 1431, 1442, 1452, 1455, 1460, 1473, 1483, 1492, 1492, 1495, 1500, 1503, 1507, 1513, 1517, 1521, 1526, 1528, 1532, 1545, 1550, 1579, 1606, 2992, 3006, 3016, 3020, 3035, 3038, 3041, 3057, 3074, 3082, 3090, 3101, 3115, 3119, 3121, 3126, 3130, 3144, 3155, 3166, 3171, 3178, 3186, 3190, 3205, 3384, 3651, 3826
Zero-point energy: 1172 kJ/mol
Entropy at 298.15 K (vibrations below 60 cm^-1 counted as 60): 702.2 J/(mol K)
Rotational constants (GHz): 0.412, 0.156, 0.147

CCN(C)[C@](C[C@H](O)CC(O)O)(N(C)C)[C@@](C)(Cl)c1ncncn1, C15H28ClN5O3:

Frequencies (harmonic, cm-1): 36, 39, 49, 55, 69, 82, 94, 108, 120, 132, 139, 168, 175, 184, 198, 205, 211, 228, 237, 246, 259, 280, 305, 309, 316, 318, 334, 341, 349, 364, 368, 372, 390, 397, 415, 435, 455, 480, 484, 503, 523, 557, 574, 607, 612, 626, 697, 703, 733, 752, 794, 800, 846, 872, 881, 891, 912, 945, 977, 993, 1013, 1019, 1038, 1041, 1056, 1064, 1082, 1086, 1088, 1093, 1101, 1112, 1129, 1131, 1138, 1144, 1159, 1162, 1166, 1172, 1184, 1211, 1238, 1254, 1276, 1281, 1291, 1294, 1305, 1310, 1326, 1336, 1352, 1356, 1361, 1396, 1413, 1421, 1424, 1429, 1436, 1447, 1455, 1468, 1472, 1474, 1483, 1486, 1492, 1494, 1499, 1503, 1506, 1513, 1514, 1519, 1528, 1536, 1541, 1546, 1580, 1607, 2980, 2987, 2991, 3001, 3023, 3039, 3040, 3047, 3054, 3058, 3072, 3073, 3084, 3099, 3119, 3130, 3134, 3152, 3158, 3161, 3182, 3182, 3187, 3192, 3226, 3500, 3786, 3836
Zero-point energy: 1170 kJ/mol
Entropy at 298.15 K (vibrations below 60 cm^-1 counted as 60): 705.7 J/(mol K)
Rotational constants (GHz): 0.385, 0.145, 0.136

CCN(C)[C@](C[C@@H](O)CC(O)O)(N(C)C)[C@@](C)(Cl)c1ncncn1, C15H28ClN5O3:

Frequencies (harmonic, cm-1): 42, 46, 65, 73, 79, 96, 111, 134, 145, 154, 165, 193, 194, 207, 210, 218, 233, 238, 252, 259, 261, 278, 284, 299, 300, 311, 329, 347, 353, 355, 365, 369, 380, 403, 418, 437, 454, 474, 483, 502, 516, 533, 557, 584, 625, 674, 690, 702, 707, 724, 808, 819, 822, 852, 862, 899, 911, 950, 964, 978, 995, 1011, 1018, 1041, 1044, 1058, 1071, 1076, 1088, 1103, 1114, 1121, 1127, 1133, 1136, 1140, 1151, 1161, 1168, 1182, 1186, 1223, 1236, 1254, 1274, 1280, 1285, 1295, 1313, 1321, 1333, 1363, 1373, 1382, 1384, 1401, 1403, 1420, 1424, 1426, 1431, 1448, 1457, 1464, 1465, 1477, 1479, 1482, 1486, 1501, 1503, 1504, 1505, 1513, 1518, 1522, 1526, 1533, 1538, 1548, 1582, 1607, 2967, 2984, 3007, 3008, 3025, 3034, 3045, 3054, 3057, 3069, 3080, 3086, 3089, 3108, 3110, 3136, 3145, 3152, 3168, 3180, 3183, 3188, 3188, 3192, 3194, 3630, 3712, 3836
Zero-point energy: 1172 kJ/mol
Entropy at 298.15 K (vibrations below 60 cm^-1 counted as 60): 689.5 J/(mol K)
Rotational constants (GHz): 0.276, 0.201, 0.169

CS[C@H]1CC[C@@H](CCl)C1=O, C7H11ClOS:

Frequencies (harmonic, cm-1): 37, 77, 98, 150, 159, 171, 184, 245, 260, 324, 385, 516, 557, 602, 646, 729, 747, 764, 841, 849, 915, 941, 963, 983, 991, 1033, 1072, 1124, 1144, 1174, 1197, 1216, 1250, 1265, 1286, 1321, 1336, 1345, 1363, 1375, 1471, 1492, 1493, 1496, 1507, 1778, 3036, 3048, 3050, 3064, 3090, 3104, 3113, 3129, 3142, 3153, 3161
Zero-point energy: 448 kJ/mol
Entropy at 298.15 K (vibrations below 60 cm^-1 counted as 60): 436.0 J/(mol K)
Rotational constants (GHz): 1.686, 0.560, 0.523